Bonds broken and formed (computed, isolated molecules, 298.15 K, bond dissociation enthalpies in kcal/mol, ±0.5 kcal/mol)

O=[N+]([O-])c1ncccc1-c1ccccc1 + methane (C) → Cc1ccc(-c2cccnc2[N+](=O)[O-])cc1 + hydrogen ([H][H]): ΔH 9.8 kcal/mol
  broken: C-H in O=[N+]([O-])c1ncccc1-c1ccccc1 113.2, C-H in methane (C) 104.7
  formed: C-C in Cc1ccc(-c2cccnc2[N+](=O)[O-])cc1 104.0, H-H in hydrogen ([H][H]) 104.1

2-hydroxymethylpyridine (OCc1ccccn1) + hydrogen peroxide (OO) → water (O) + OCc1cccc(O)n1: ΔH -75.3 kcal/mol
  broken: H-C in 2-hydroxymethylpyridine (OCc1ccccn1) 108.4, O-O in hydrogen peroxide (OO) 50.1
  formed: H-O in water (O) 118.6, C-O in OCc1cccc(O)n1 115.2

3-hydroxymethylpyridine (OCc1cccnc1) + hydrogen peroxide (OO) → OCc1cncc(O)c1 + water (O): ΔH -66.4 kcal/mol
  broken: C-H in 3-hydroxymethylpyridine (OCc1cccnc1) 113.1, O-O in hydrogen peroxide (OO) 50.1
  formed: C-O in OCc1cncc(O)c1 111.0, H-O in water (O) 118.6

OCc1cccnc1CO + methane (C) → Cc1ncccc1CO + methanol (CO): ΔH 6.9 kcal/mol
  broken: C-C in OCc1cccnc1CO 97.4, C-H in methane (C) 104.7
  formed: C-C in Cc1ncccc1CO 99.2, C-H in methanol (CO) 96.0

2-hydroxypyridine (Oc1ccccn1) + ammonia (N) → Nc1cccc(O)n1 + hydrogen ([H][H]): ΔH 5.6 kcal/mol
  broken: C-H in 2-hydroxypyridine (Oc1ccccn1) 108.5, N-H in ammonia (N) 107.2
  formed: C-N in Nc1cccc(O)n1 106.0, H-H in hydrogen ([H][H]) 104.1